# Computed isomers (gas phase, 298.15 K, ±0.01 eV)

## C6H9FO2

{"isomer": "CO/C=C\\C(=O)CCF", "enthalpy_above_the_lowest_of_these_ev": 0.165}
{"isomer": "CO/C=C/C(=O)CCF", "enthalpy_above_the_lowest_of_these_ev": 0.000}

## C13H13NO2

{"isomer": "C=C[C@@H](O/C=C/OC)c1ccc(C#N)cc1", "enthalpy_above_the_lowest_of_these_ev": 0.039}
{"isomer": "C=C[C@@H](O/C=C\\OC)c1ccc(C#N)cc1", "enthalpy_above_the_lowest_of_these_ev": 0.000}